Calculated conformers (gas phase, atoms numbered as in the SMILES, hydrogens last, ±0.4 kJ/mol)

COCOc1c(OC(=O)c2cn[nH]c2)cccc1[Si](C)(C)C:

conformer: shape, ΔE (kJ/mol)
1: C1-O2-C3-O4 62°; O2-C3-O4-C5 105°; C3-O4-C5-C6 -50°; C5-C6-O7-C8 -74°; C6-O7-C8-O9 1°, 0.00
2: C1-O2-C3-O4 -62°; O2-C3-O4-C5 -98°; C3-O4-C5-C6 70°; C5-C6-O7-C8 -98°; C6-O7-C8-O9 1°, 2.04
3: C1-O2-C3-O4 69°; O2-C3-O4-C5 176°; C3-O4-C5-C6 75°; C5-C6-O7-C8 72°; C6-O7-C8-O9 7°, 3.47
4: C1-O2-C3-O4 68°; O2-C3-O4-C5 118°; C3-O4-C5-C6 57°; C5-C6-O7-C8 79°; C6-O7-C8-O9 5°, 4.37

C/N=C(\CNC(C)=O)OC(F)(F)F:

1: N2-C3-C4-N5 -113°; C3-C4-N5-C6 86°; C4-N5-C6-C7 -172°; N2-C3-O9-C10 6°; C3-O9-C10-F11 177°, 0.00
2: N2-C3-C4-N5 -114°; C3-C4-N5-C6 87°; C4-N5-C6-C7 -174°; N2-C3-O9-C10 5°; C3-O9-C10-F11 60°, 0.02
3: N2-C3-C4-N5 -112°; C3-C4-N5-C6 90°; C4-N5-C6-C7 -174°; N2-C3-O9-C10 6°; C3-O9-C10-F11 59°, 0.03
4: N2-C3-C4-N5 -113°; C3-C4-N5-C6 88°; C4-N5-C6-C7 -176°; N2-C3-O9-C10 6°; C3-O9-C10-F11 177°, 0.16
5: N2-C3-C4-N5 -112°; C3-C4-N5-C6 86°; C4-N5-C6-C7 -173°; N2-C3-O9-C10 5°; C3-O9-C10-F11 59°, 0.97